## Reaction thermochemistry (calculated, isolated molecules, 298.15 K, machine-learned potential, ±3 kJ/mol)

reaction: type; reaction enthalpy (kJ/mol); ΔG (kJ/mol)
CC(C)OC(=O)CC#N + ClCl → CC(C)OC(=O)C(Cl)C#N + Cl: chlorination of a saturated carbon; -83.5; -81.2
CC(C)OC(=O)CC#N + O → CC(C)O + N#CCC(=O)O: hydrolysis of the C(=O)-O bond; 23.6; 17.0
CSCCCCOO + ClCl → CSC(Cl)CCCOO + Cl: chlorination of a saturated carbon; -126.6; -129.1
CSCCCCOO + OO → CS(=O)CCCCOO + O: oxidation of the sulfur atom with hydrogen peroxide; -237.7; -228.8
Cc1cc(CCO)on1 + ClCl → Cc1cc(CC(O)Cl)on1 + Cl: chlorination of a saturated carbon; -141.4; -138.1
Cc1cc(CCO)on1 + C → CCO + Cc1cc(C)on1: exchange of groups with methane; 12.0; 0.8
COP(C)(=O)OCB(O)O + O → CO + CP(=O)(O)OCB(O)O: hydrolysis of the phosphate; 9.6; 5.8
COP(C)(=O)OCB(O)O + O → COP(C)(=O)O + OCB(O)O: hydrolysis of the phosphate; 22.6; 12.3
CCCC(N)CC=O + NO → CCCC(N)CC=NO + O: oxime formation; -54.1; -49.2
CCCC(N)CC=O + ClCl → NC(CC=O)CCCCl + Cl: chlorination of a saturated carbon; -125.1; -122.8
C=CC1CCC(C(F)(F)F)C1 + Cl → CC(Cl)C1CCC(C(F)(F)F)C1: addition of hydrogen chloride to the C=C bond; -72.9; -25.9
C=CC1CCC(C(F)(F)F)C1 + O → OCCC1CCC(C(F)(F)F)C1: addition of water to the C=C bond; -34.6; 12.3
CC(=O)NC1CC(C(C)(C)C)C(=O)O1 + O → CC(=O)O + CC(C)(C)C1CC(N)OC1=O: hydrolysis of the C(=O)-N bond; 3.6; -1.2
CC(=O)NC1CC(C(C)(C)C)C(=O)O1 + ClCl → CC(=O)NC1CC(C(C)(C)CCl)C(=O)O1 + Cl: chlorination of a saturated carbon; -121.3; -117.3
CSN1CCC(N)CC1=O + ClCl → NC1CCN(SCCl)C(=O)C1 + Cl: chlorination of a saturated carbon; -118.0; -113.3
CSN1CCC(N)CC1=O + ClCl → CSN1CCC(N)(Cl)CC1=O + Cl: chlorination of a saturated carbon; -154.4; -149.4
C=CS(=O)(=O)CCOC(C)=O + Br → CC(=O)OCCS(=O)(=O)C(C)Br: addition of hydrogen bromide to the C=C bond; -81.0; -34.3
C=CS(=O)(=O)CCOC(C)=O + Br → CC(=O)OCCS(=O)(=O)CCBr: addition of hydrogen bromide to the C=C bond; -80.8; -36.3
O=C(CCl)CC(O)c1ccc(F)cc1 + O[N+](=O)[O-] → O=C(CCl)CC(O)c1ccc(F)c([N+](=O)[O-])c1 + O: nitration of the aromatic ring with nitric acid; -98.2; -91.2
O=C(CCl)CC(O)c1ccc(F)cc1 + ClCl → O=C(CCl)C(Cl)C(O)c1ccc(F)cc1 + Cl: chlorination of a saturated carbon; -108.9; -104.5
C#CCC=CO[Si](C)(C)C + Cl → C#CCC(Cl)CO[Si](C)(C)C: addition of hydrogen chloride to the C=C bond; -56.5; -9.0
C#CCC=CO[Si](C)(C)C + O → C#CCC(O)CO[Si](C)(C)C: addition of water to the C=C bond; -44.9; 5.5